Vibrations (computed, isolated molecules, harmonic)

O=[N+]([O-])[C@@H]1CCCSC[C@@H]1COc1ncsn1, C9H13N3O3S2:

Frequencies (harmonic, cm-1): 23, 38, 58, 62, 74, 114, 147, 166, 187, 214, 237, 256, 292, 308, 326, 390, 423, 440, 480, 505, 523, 579, 638, 671, 692, 730, 752, 756, 788, 809, 860, 861, 869, 872, 878, 892, 914, 966, 985, 1017, 1040, 1070, 1090, 1104, 1123, 1172, 1186, 1220, 1233, 1267, 1268, 1285, 1306, 1315, 1336, 1340, 1349, 1357, 1382, 1395, 1401, 1413, 1429, 1463, 1469, 1475, 1488, 1500, 1512, 1555, 1607, 3031, 3038, 3043, 3048, 3055, 3071, 3079, 3104, 3106, 3115, 3120, 3129, 3233
Zero-point energy: 146.0 kcal/mol
Entropy at 298.15 K (vibrations below 60 cm^-1 counted as 60): 537.5 J/(mol K)
Rotational constants (GHz): 0.627, 0.202, 0.172

O=[N+]([O-])[C@@H]1CCCSC[C@H]1COc1ncsn1, C9H13N3O3S2:

Frequencies (harmonic, cm-1): 21, 30, 36, 49, 81, 112, 122, 141, 178, 215, 243, 262, 282, 293, 327, 370, 405, 468, 493, 505, 522, 554, 651, 679, 722, 748, 750, 755, 784, 803, 827, 861, 867, 875, 884, 933, 943, 953, 992, 1015, 1035, 1061, 1082, 1106, 1139, 1151, 1183, 1209, 1239, 1264, 1266, 1267, 1292, 1309, 1334, 1346, 1348, 1359, 1379, 1396, 1406, 1410, 1419, 1468, 1473, 1488, 1494, 1509, 1521, 1556, 1609, 3042, 3052, 3052, 3055, 3061, 3075, 3082, 3101, 3103, 3107, 3116, 3120, 3234
Zero-point energy: 145.9 kcal/mol
Entropy at 298.15 K (vibrations below 60 cm^-1 counted as 60): 540.3 J/(mol K)
Rotational constants (GHz): 0.663, 0.203, 0.178

O=[N+]([O-])[C@@H]1CCCc2ccsc21, C8H9NO2S:

Frequencies (harmonic, cm-1): 36, 72, 97, 185, 196, 301, 322, 334, 383, 455, 477, 517, 564, 612, 668, 693, 729, 738, 817, 846, 861, 883, 892, 905, 922, 988, 1049, 1082, 1094, 1112, 1172, 1188, 1230, 1237, 1287, 1313, 1346, 1363, 1383, 1394, 1401, 1434, 1476, 1486, 1494, 1502, 1604, 1612, 3022, 3048, 3053, 3080, 3102, 3110, 3117, 3212, 3254
Zero-point energy: 102.6 kcal/mol
Entropy at 298.15 K (vibrations below 60 cm^-1 counted as 60): 417.7 J/(mol K)
Rotational constants (GHz): 1.280, 0.787, 0.570